**Enthalpies of isomers, calculated (isolated molecules, 298.15 K)**

C6H11N2O2P (±2 kJ/mol):

isomer	enthalpy above the lowest of these (kJ/mol)
CP(C)[C@@H]1C(=O)NC(=O)[C@@H]1N	0
CP(C)[C@@](O)(C#N)CC(N)=O	70

C18H25N3O3 (±1.4 kJ/mol):

isomer	enthalpy above the lowest of these (kJ/mol)
CC(=O)N[C@@]1(NC(=O)c2ccc(C)c(N)c2)CCC[C@@H]2C[C@@H](O)[C@@H]21	0
CC(=O)N[C@@]1(NC(=O)c2ccc(C)c(N)c2)CCC[C@@H]2C[C@H](O)[C@@H]21	1
CC(=O)N[C@@]1(NC(=O)c2ccc(C)c(N)c2)CCC[C@@H]2C[C@@H](O)[C@H]21	8
CC(=O)N[C@@]1(NC(=O)c2ccc(C)c(N)c2)CCC[C@@H]2C[C@H](O)[C@H]21	8

C12H18N4S (±1.1 kJ/mol):

isomer	enthalpy above the lowest of these (kJ/mol)
CN([C@@H]1CCCN1)[C@@H]1SCCc2ncncc21	0
CN([C@@H]1CCCN1)[C@H]1SCCc2ncncc21	1

C7H13NO4 (±0.9 kJ/mol):

isomer	enthalpy above the lowest of these (kJ/mol)
COC/C(=N\CC(=O)OC)OC	0
COC/C(=N/CC(=O)OC)OC	11

C6H9FO (±0.8 kJ/mol):

isomer	enthalpy above the lowest of these (kJ/mol)
C=CCO/C=C/CF	0
C=CCO/C=C\CF	7

C9H10ClN3O3S (±1.1 kJ/mol):

isomer	enthalpy above the lowest of these (kJ/mol)
O=S(=O)(c1cnnc(Cl)n1)[C@@H]1CC[C@H]2C[C@H]2O1	0
O=S(=O)(c1cnnc(Cl)n1)[C@@H]1CC[C@@H]2C[C@@H]2O1	4
O=S(=O)(c1cnnc(Cl)n1)[C@@H]1CC[C@@H]2C[C@H]2O1	143

C3H9NSSi (±0.7 kJ/mol):

isomer	enthalpy above the lowest of these (kJ/mol)
CS[N@@]1C[C@H]1[SiH3]	0
CS[N@@]1C[C@@H]1[SiH3]	0

C15H14BN5O2 (±1.4 kJ/mol):

isomer	enthalpy above the lowest of these (kJ/mol)
OB(O)c1cncc(Nc2cccc(/C=C/c3cn[nH]c3)n2)c1	0
OB(O)c1cncc(Nc2cccc(/C=C\c3cn[nH]c3)n2)c1	19